## Enthalpies of isomers, calculated (gas phase, 298.15 K)

### C19H33NO2S (±0.3 kcal/mol)

isomer                                                   ΔH relative to the lowest isomer listed (kcal/mol)
O=S(=O)(C1CCCCC1)[C@@]12CCN[C@H]1[C@@H]1CCCCC[C@H]1CC2   5.9
O=S(=O)(C1CCCCC1)[C@@]12CCN[C@@H]1[C@H]1CCCCC[C@H]1CC2   5.0
O=S(=O)(C1CCCCC1)[C@@]12CCN[C@@H]1[C@H]1CCCCC[C@@H]1CC2  0.6
O=S(=O)(C1CCCCC1)[C@@]12CCN[C@@H]1[C@@H]1CCCCC[C@H]1CC2  0.0

### C3H8O2S (±0.16 kcal/mol)

isomer                ΔH relative to the lowest isomer listed (kcal/mol)
C[C@@H](O)[S@](C)=O   0.3
C[C@@H](O)[S@@](C)=O  0.0

### C5H7NO (±0.17 kcal/mol)

isomer       ΔH relative to the lowest isomer listed (kcal/mol)
CC#CC/C=N/O  0.4
CC#CC/C=N\O  0.0

### C12H9F3N2 (±0.7 kcal/mol)

isomer                          ΔH relative to the lowest isomer listed (kcal/mol)
FC(F)(F)c1cnc(Cc2ccccc2)cn1     17.4
FC(F)(F)c1ncc(Cc2ccccc2)cn1     16.2
FC(F)(F)c1cnc(Cc2ccccc2)nc1     12.5
FC(F)(F)c1ccnc(Cc2ccccc2)n1     12.1
Cc1nccc(-c2ccc(C(F)(F)F)cc2)n1  3.8
Nc1ncccc1-c1ccc(C(F)(F)F)cc1    0.0

### C6H9F4N5S (±0.3 kcal/mol)

isomer                                ΔH relative to the lowest isomer listed (kcal/mol)
CN[C@@H](F)[C@@H](NN)c1nnsc1C(F)(F)F  1.3
CN[C@@H](F)[C@H](NN)c1nnsc1C(F)(F)F   0.0

### C16H29N5OS2 (±0.3 kcal/mol)

isomer                                                 ΔH relative to the lowest isomer listed (kcal/mol)
CN(C)[C@@H](N[C@@H]1CCS[C@@H]1OCc1cscn1)[C@H]1CCCNCN1  4.3
CN(C)[C@@H](N[C@@H]1CCS[C@H]1OCc1cscn1)[C@@H]1CCCNCN1  1.8
CN(C)[C@@H](N[C@@H]1CCS[C@H]1OCc1cscn1)[C@H]1CCCNCN1   0.6
CN(C)[C@@H](N[C@H]1CCS[C@@H]1OCc1cscn1)[C@H]1CCCNCN1   0.0